Vibrations, computed (gas phase, harmonic):

COC[C@H](CO)OC(C)=O, C6H12O4:

Harmonic vibrations (cm^-1): 46, 62, 84, 87, 91, 123, 173, 212, 240, 297, 328, 367, 402, 485, 528, 541, 610, 675, 896, 936, 946, 996, 1016, 1073, 1085, 1103, 1139, 1158, 1183, 1190, 1231, 1238, 1279, 1291, 1333, 1366, 1403, 1413, 1439, 1463, 1481, 1485, 1488, 1501, 1512, 1520, 1534, 1804, 2990, 3004, 3008, 3054, 3067, 3070, 3100, 3111, 3142, 3149, 3183, 3783
Zero-point energy: 116.5 kcal/mol
Entropy at 298.15 K (vibrations below 60 cm^-1 counted as 60): 456.5 J/(mol K)
Rotational constants (GHz): 1.958, 0.766, 0.610

CS(=O)(=O)[C@H]1C[C@H](Br)CO1, C5H9BrO3S:

Harmonic vibrations (cm^-1): 42, 72, 99, 140, 183, 230, 240, 315, 335, 360, 381, 507, 525, 562, 683, 736, 773, 800, 912, 953, 955, 960, 974, 986, 1047, 1089, 1127, 1184, 1190, 1227, 1258, 1269, 1304, 1318, 1348, 1351, 1371, 1390, 1458, 1466, 1483, 1511, 3037, 3066, 3069, 3096, 3153, 3155, 3161, 3172, 3185
Zero-point energy: 91.8 kcal/mol
Entropy at 298.15 K (vibrations below 60 cm^-1 counted as 60): 431.0 J/(mol K)
Rotational constants (GHz): 2.316, 0.386, 0.377

CS(=O)(=O)[C@H]1C[C@@H](Br)CO1, C5H9BrO3S:

Harmonic vibrations (cm^-1): 40, 57, 139, 184, 199, 214, 239, 249, 330, 334, 386, 456, 509, 528, 688, 728, 782, 800, 916, 939, 966, 972, 982, 1009, 1075, 1095, 1133, 1187, 1192, 1231, 1272, 1289, 1312, 1330, 1348, 1352, 1374, 1390, 1458, 1466, 1494, 1522, 3063, 3064, 3084, 3093, 3122, 3152, 3158, 3170, 3183
Zero-point energy: 91.9 kcal/mol
Entropy at 298.15 K (vibrations below 60 cm^-1 counted as 60): 431.0 J/(mol K)
Rotational constants (GHz): 2.088, 0.390, 0.370

CC#CCC(=O)C(=O)C[Si](C)(C)C, C10H16O2Si:

Harmonic vibrations (cm^-1): 12, 35, 44, 54, 66, 83, 105, 149, 157, 165, 175, 183, 191, 214, 218, 227, 257, 285, 366, 368, 381, 488, 507, 540, 600, 666, 674, 682, 702, 710, 729, 748, 771, 828, 844, 871, 876, 891, 936, 1039, 1057, 1058, 1130, 1145, 1167, 1222, 1291, 1293, 1299, 1304, 1325, 1419, 1438, 1455, 1457, 1459, 1461, 1468, 1471, 1478, 1490, 1492, 1742, 1771, 2319, 3025, 3026, 3028, 3046, 3059, 3069, 3106, 3109, 3112, 3114, 3115, 3116, 3118, 3126, 3130, 3132
Zero-point energy: 146.5 kcal/mol
Entropy at 298.15 K (vibrations below 60 cm^-1 counted as 60): 569.5 J/(mol K)
Rotational constants (GHz): 0.810, 0.562, 0.437

COC(=O)C[C@H](O)[C@@H](O)c1cccs1, C9H12O4S:

Harmonic vibrations (cm^-1): 26, 30, 40, 94, 99, 152, 175, 179, 197, 251, 280, 328, 340, 382, 394, 458, 488, 524, 577, 604, 611, 615, 657, 709, 759, 764, 821, 849, 871, 880, 909, 921, 968, 1032, 1046, 1083, 1100, 1109, 1118, 1168, 1185, 1213, 1225, 1243, 1261, 1282, 1317, 1322, 1391, 1398, 1406, 1438, 1450, 1466, 1484, 1486, 1498, 1507, 1580, 1763, 2998, 3060, 3070, 3076, 3126, 3155, 3188, 3216, 3230, 3256, 3714, 3767
Zero-point energy: 129.2 kcal/mol
Entropy at 298.15 K (vibrations below 60 cm^-1 counted as 60): 497.0 J/(mol K)
Rotational constants (GHz): 0.842, 0.470, 0.341

C[Si](C)(C)CC(=O)O/N=C\Cl, C6H12ClNO2Si:

Harmonic vibrations (cm^-1): 15, 26, 49, 83, 116, 147, 153, 165, 176, 177, 185, 219, 225, 262, 265, 411, 508, 562, 600, 642, 682, 682, 702, 714, 727, 734, 793, 809, 833, 850, 875, 878, 886, 963, 991, 1081, 1157, 1234, 1292, 1295, 1301, 1311, 1452, 1456, 1459, 1461, 1470, 1471, 1477, 1641, 1840, 3027, 3029, 3029, 3070, 3110, 3112, 3113, 3114, 3115, 3117, 3137, 3238
Zero-point energy: 109.7 kcal/mol
Entropy at 298.15 K (vibrations below 60 cm^-1 counted as 60): 511.4 J/(mol K)
Rotational constants (GHz): 1.362, 0.426, 0.368